## Geometry and vibrations (calculated, gas phase, Å, at the energy minimum)

### COCN(C)/C=C/C(N)=O, C6H12N2O2

22
COCN(C)/C=C/C(N)=O
H 3.67 -0.20 -0.63
O -1.70 2.29 -1.49
C 0.89 -1.88 -0.81
C -1.80 2.07 -0.29
H -1.02 -1.49 1.85
C -0.01 -1.49 1.45
C -1.24 0.89 0.38
N -2.41 2.97 0.54
H -1.34 0.78 1.45
H -2.68 2.70 1.47
O 2.24 -1.62 -0.52
H 2.07 0.43 -0.16
C -0.59 -0.02 -0.38
H 0.42 -2.48 1.59
H 2.38 -0.03 -1.85
N -0.04 -1.19 0.04
H 0.65 -1.62 -1.85
H -2.93 3.71 0.10
H 0.59 -0.77 2.01
C 2.60 -0.28 -0.80
H 0.78 -2.96 -0.67
H -0.52 0.18 -1.44

Vibrational wavenumbers, cm⁻¹: 48, 54, 91, 124, 144, 157, 204, 240, 280, 282, 308, 356, 394, 476, 523, 542, 605, 662, 742, 799, 885, 942, 965, 1007, 1066, 1086, 1116, 1142, 1150, 1184, 1224, 1230, 1294, 1318, 1341, 1408, 1422, 1448, 1473, 1481, 1491, 1502, 1504, 1518, 1529, 1624, 1675, 1747, 3009, 3017, 3029, 3076, 3087, 3116, 3144, 3151, 3178, 3198, 3603, 3739
Zero-point energy: 491 kJ/mol
Entropy at 298.15 K (vibrations below 60 cm^-1 counted as 60): 446.6 J/(mol K)
Rotational constants (GHz): 2.505, 0.634, 0.566

### COCN(C)/C=C/C1CCC1, C9H17NO

28
COCN(C)/C=C/C1CCC1
C -2.16 -1.03 2.35
N -1.76 -0.92 -0.57
O -2.98 -1.63 1.37
H 3.03 0.08 0.40
H -1.31 1.02 0.02
H 2.59 0.86 -2.12
C 2.63 1.09 0.50
C 3.35 2.06 -0.46
H 4.39 1.87 -0.70
H -2.28 -1.60 3.26
H -2.08 -2.88 -1.13
H -3.76 -1.42 -0.45
H 1.91 2.50 -2.17
H -0.59 -2.65 -0.21
C -0.85 0.10 -0.35
C 0.47 0.06 -0.57
C -1.25 -2.21 -0.97
H -1.11 -1.04 2.05
C 1.35 1.24 -0.36
H -2.46 0.00 2.53
C -3.00 -0.92 0.15
H -3.28 0.12 0.33
C 2.28 1.72 -1.52
H -0.68 -2.11 -1.89
H 2.57 1.35 1.56
H 0.77 2.09 -0.00
H 0.94 -0.85 -0.92
H 3.25 3.09 -0.12

Vibrational wavenumbers, cm⁻¹: 39, 56, 85, 101, 103, 153, 194, 220, 238, 281, 297, 344, 369, 425, 484, 521, 600, 671, 782, 804, 813, 890, 913, 934, 936, 945, 960, 996, 1036, 1061, 1089, 1123, 1136, 1151, 1182, 1185, 1199, 1220, 1228, 1252, 1254, 1263, 1279, 1281, 1305, 1328, 1334, 1412, 1418, 1425, 1465, 1480, 1481, 1489, 1491, 1499, 1503, 1516, 1519, 1527, 1707, 3000, 3001, 3018, 3040, 3051, 3056, 3065, 3073, 3078, 3110, 3110, 3114, 3130, 3135, 3144, 3153, 3158
Zero-point energy: 661 kJ/mol
Entropy at 298.15 K (vibrations below 60 cm^-1 counted as 60): 463.6 J/(mol K)
Rotational constants (GHz): 2.404, 0.450, 0.414

### COCN(C)/C=C\C1CCC1, C9H17NO

28
COCN(C)/C=C\C1CCC1
C 1.41 -0.95 -3.06
H -1.10 0.77 -1.55
H -0.49 2.41 -1.77
H -0.82 1.81 -0.14
H 1.32 -0.98 1.61
H 2.74 0.99 -1.98
H -0.45 0.55 3.25
H -0.53 -2.07 2.70
H -1.78 -2.43 1.49
C -2.21 -0.69 2.89
H 2.41 0.03 -0.11
C -1.25 0.45 2.52
H -1.41 -0.21 0.46
H 1.63 2.25 -2.58
C 0.68 -0.41 0.94
C -0.45 1.53 -1.12
N 0.93 1.11 -1.02
C 1.35 0.21 -0.05
H 0.80 -1.29 -2.22
C -1.31 -1.64 2.07
C -0.77 -0.41 1.31
C 1.70 1.23 -2.22
H -2.37 -0.91 3.94
H -1.66 1.44 2.31
H 2.46 -1.19 -2.84
O 1.25 0.44 -3.30
H -3.18 -0.56 2.41
H 1.11 -1.46 -3.96

Vibrational wavenumbers, cm⁻¹: 27, 39, 74, 95, 119, 149, 201, 226, 251, 284, 311, 330, 370, 479, 524, 563, 610, 731, 744, 780, 794, 867, 913, 933, 936, 952, 958, 986, 1039, 1055, 1072, 1114, 1137, 1148, 1151, 1185, 1200, 1218, 1237, 1253, 1261, 1270, 1283, 1288, 1297, 1333, 1347, 1418, 1433, 1459, 1476, 1481, 1481, 1491, 1496, 1500, 1504, 1516, 1518, 1530, 1700, 3001, 3014, 3021, 3051, 3054, 3066, 3072, 3090, 3095, 3105, 3110, 3115, 3131, 3132, 3140, 3142, 3164
Zero-point energy: 662 kJ/mol
Entropy at 298.15 K (vibrations below 60 cm^-1 counted as 60): 460.9 J/(mol K)
Rotational constants (GHz): 2.455, 0.490, 0.465